Tautomers, calculated (gas phase, 298.15 K, ±0.3 kcal/mol):

tautomer A	tautomer B	ΔH (A to B) (kcal/mol)	ΔG (A to B) (kcal/mol)
C#CCC(=O)Br	C#CC=C(O)Br	12.4	13.0
CCC(=O)S	CCC(O)=S	4.7	5.2
CCC(=O)S	CC=C(O)S	17.1	17.1
CC(N)C(=O)NCF	C=C(N)C(O)NCF	21.9	22.6
CC(N)C(=O)NCF	CC(N)=C(O)NCF	22.7	22.7
CC(N)C(=O)NCF	CC(=N)C(O)NCF	18.9	19.1
CC(N)C(=O)NCF	CC(N)C(O)=NCF	13.5	13.8
CC(=O)CCC(C)CN	CC(O)=CCC(C)CN	5.0	6.1
CC(=O)CCC(C)CN	C=C(O)CCC(C)CN	11.0	11.9
Sc1cc(Br)n[nH]1	S=C1CC(Br)=NN1	7.8	8.0
Sc1cc(Br)n[nH]1	SC1=NN=C(Br)C1	16.3	16.4
Sc1cc(Br)n[nH]1	Sc1cc(Br)[nH]n1	0.9	0.8
Sc1cc(Br)n[nH]1	S=c1cc(Br)[nH][nH]1	12.8	13.4